Bonds broken and formed (computed, isolated molecules, 298.15 K, bond dissociation enthalpies in kJ/mol, from a machine-learned potential, ±3 kJ/mol):

CC(=O)Oc1cc(Cl)cc(Cc2ccccc2)c1 + [H][H] → c1ccccc1 + CC(=O)Oc1cc(C)cc(Cl)c1; broken C-C in CC(=O)Oc1cc(Cl)cc(Cc2ccccc2)c1 381.8, H-H in [H][H] 435.4; formed C-H in c1ccccc1 471.0, C-H in CC(=O)Oc1cc(C)cc(Cl)c1 376.9; ΔH 817.2 - 847.9 = -30.7 kJ/mol